Calculated conformers (gas phase, atoms numbered as in the SMILES, hydrogens last, from a machine-learned potential, ±0.1 kcal/mol)

**CC(C)(C)CO[C@@]1(S(N)(=O)=O)CCCO1**

conformer  shape                                                                                      relative energy (kcal/mol)
1          C1-C2-C5-O6 58°; C2-C5-O6-C7 175°; C5-O6-C7-S8 175°; O6-C7-S8-N9 -58°; C7-S8-N9-H27 -61°   0.00
2          C1-C2-C5-O6 -63°; C2-C5-O6-C7 160°; C5-O6-C7-S8 165°; O6-C7-S8-N9 -63°; C7-S8-N9-H27 66°   0.92
3          C1-C2-C5-O6 63°; C2-C5-O6-C7 -151°; C5-O6-C7-S8 -77°; O6-C7-S8-N9 -62°; C7-S8-N9-H27 -60°  1.25
4          C1-C2-C5-O6 61°; C2-C5-O6-C7 -162°; C5-O6-C7-S8 83°; O6-C7-S8-N9 55°; C7-S8-N9-H27 -98°    1.78

**CC(C)(C)CO[C@@H]1C[C@@H]2[C@@H](Br)COC[C@@]21OC[C@@H]1CNC[C@H]1F**

conformer  shape                                                                                                relative energy (kcal/mol)
1          C1-C2-C5-O6 180°; C2-C5-O6-C7 -180°; C5-O6-C7-C8 -77°; C14-C15-O16-C17 50°; C15-O16-C17-C18 173°     0.00
2          C1-C2-C5-O6 -61°; C2-C5-O6-C7 177°; C5-O6-C7-C8 -76°; C14-C15-O16-C17 165°; C15-O16-C17-C18 175°     0.42
3          C1-C2-C5-O6 -176°; C2-C5-O6-C7 -99°; C5-O6-C7-C8 -118°; C14-C15-O16-C17 165°; C15-O16-C17-C18 -180°  1.39
4          C1-C2-C5-O6 179°; C2-C5-O6-C7 -176°; C5-O6-C7-C8 -78°; C14-C15-O16-C17 -64°; C15-O16-C17-C18 -156°   3.30
5          C1-C2-C5-O6 59°; C2-C5-O6-C7 177°; C5-O6-C7-C8 -73°; C14-C15-O16-C17 -172°; C15-O16-C17-C18 -164°    3.75